Computed forces (±0.009 eV/Å), one bond to hydrogen stretched or pressed. Atoms in the order of the SMILES, hydrogens last

| molecule | bond | relaxed length (Å) | length (Å) | force on H, away from its neighbour (eV/Å) | energy above the relaxed shape (eV) |
| --- | --- | --- | --- | --- | --- |
| COc1ccc(/C=C\OC[SiH3])cc1 | Si11–H24 | 1.473 | 1.355 | 2.865 | 0.155 |
| CO[C@@H](O)C(=O)CC1CCC1 | C9–H20 | 1.087 | 1.305 | -3.911 | 0.521 |
| N#CC[C@@H](COc1ccccc1)N=O | C4–H17 | 1.093 | 1.312 | -3.868 | 0.519 |
| C=CC1=C[C@@H]2CC[C@H]1C2 | C4–H13 | 1.082 | 1.405 | -4.750 | 1.041 |
| CSc1ccc([S@@](C)=O)cc1 | C8–H17 | 1.089 | 1.001 | 3.772 | 0.151 |
| OCC[C@@H]1N[C@H]1C1CC1 | C3–H14 | 1.092 | 1.419 | -4.361 | 0.967 |